Proton affinities, computed (isolated molecules, 298.15 K, machine-learned potential, ±0.02 eV):

C=Cc1nc(C)co1:

ion formed: atom | proton affinity (eV)
C=Cc1[nH+]c(C)co1: N | 9.542

CN(C)CC(=O)C=CCC(C)(C)C:

C[NH+](C)CC(=O)C=CCC(C)(C)C: N | 10.165

C=COC(=O)CC(C)=O:

C=COC(=[OH+])CC(C)=O: O | 8.977
C=COC(=O)CC(C)=[OH+]: O | 8.969

C=CC(NC=CNC(C)=O)C(C)=O:

C=CC(NC=CNC(C)=[OH+])C(C)=O: O | 9.714
C=CC([NH2+]C=CNC(C)=O)C(C)=O: N | 9.656

CS(=O)(=O)CC(=O)C=CC1CO1:

CS(=O)(=O)CC(=[OH+])C=CC1CO1: O | 8.851
CS(=O)(=[OH+])CC(=O)C=CC1CO1: O | 8.658
CS(=O)(=O)CC(=O)C=CC1C[OH+]1: O | 8.622

CC(C)(C)CC=Cc1cccc(C(N)=O)c1:

CC(C)(C)CC=Cc1cccc(C(N)=[OH+])c1: O | 9.364

NCC=CON=O:

[NH3+]CC=CON=O: N | 9.689

CC1CCCC(S)O1:

CC1CCCC(S)[OH+]1: O | 8.722

COC(=O)CC(C)CSC:

COC(=[OH+])CC(C)CSC: O | 9.273
COC(=O)CC(C)C[SH+]C: S | 9.054

CS(=O)(=O)CS:

CS(=O)(=[OH+])CS: O | 8.294
CS(=O)(=O)C[SH2+]: S | 7.844

Cc1oc(C=O)cc1N(C)C:

Cc1oc(C=O)cc1[NH+](C)C: N | 9.497
Cc1oc(C=[OH+])cc1N(C)C: O | 9.346

CC(=O)c1nc(C)cs1:

CC(=O)c1[nH+]c(C)cs1: N | 9.434
CC(=[OH+])c1nc(C)cs1: O | 8.941